Effects of one substituent (calculated, gas phase, 298.15 K, ±2 kJ/mol):

Addition of methanol to the carbonyl group with CO

substituent: molecule; product; reaction enthalpy (kJ/mol)
- methyl: CCC(=O)C(O)S; CCC(O)(OC)C(O)S; -27
- phenyl: O=C(Cc1ccccc1)C(O)S; COC(O)(Cc1ccccc1)C(O)S; -45
- H: CC(=O)C(O)S; COC(C)(O)C(O)S; -45
- trifluoromethoxy: O=C(COC(F)(F)F)C(O)S; COC(O)(COC(F)(F)F)C(O)S; -49
- chloromethyl: O=C(CCCl)C(O)S; COC(O)(CCCl)C(O)S; -38
- silyl: O=C(C[SiH3])C(O)S; COC(O)(C[SiH3])C(O)S; -37
- carbamoyl: NC(=O)CC(=O)C(O)S; COC(O)(CC(N)=O)C(O)S; -48

Bond dissociation enthalpy

substituent: molecule; product; bond dissociation enthalpy (kJ/mol)
- silyl: CS(=O)(=O)C(=O)CCC(=O)[SiH3]; [CH2]C(=O)S(C)(=O)=O + [CH2]C(=O)[SiH3]; 327
- dimethylphosphino: CP(C)C(=O)CCC(=O)S(C)(=O)=O; [CH2]C(=O)P(C)C + [CH2]C(=O)S(C)(=O)=O; 334
- carboxy: CS(=O)(=O)C(=O)CCC(=O)C(=O)O; [CH2]C(=O)S(C)(=O)=O + [CH2]C(=O)C(=O)O; 324
- methoxy: COC(=O)CCC(=O)S(C)(=O)=O; [CH2]C(=O)OC + [CH2]C(=O)S(C)(=O)=O; 341
- H: CS(=O)(=O)C(=O)CCC=O; [CH2]C(=O)S(C)(=O)=O + [CH2]C=O; 327
- acetoxy: CC(=O)OC(=O)CCC(=O)S(C)(=O)=O; [CH2]C(=O)OC(C)=O + [CH2]C(=O)S(C)(=O)=O; 337
- cyanomethyl: CS(=O)(=O)C(=O)CCC(=O)CC#N; [CH2]C(=O)S(C)(=O)=O + [CH2]C(=O)CC#N; 334
- methylthio: CSC(=O)CCC(=O)S(C)(=O)=O; [CH2]C(=O)SC + [CH2]C(=O)S(C)(=O)=O; 334

- methylthio: CSCOC(=O)c1cccc(OC(C)=O)c1; CSCO[C]=O + CC(=O)Oc1c[c]ccc1; 449
- formyl: CC(=O)Oc1cccc(C(=O)OCC=O)c1; CC(=O)Oc1c[c]ccc1 + O=[C]OCC=O; 457
- methoxy: COCOC(=O)c1cccc(OC(C)=O)c1; COCO[C]=O + CC(=O)Oc1c[c]ccc1; 445
- fluoro: CC(=O)Oc1cccc(C(=O)OCF)c1; CC(=O)Oc1c[c]ccc1 + O=[C]OCF; 451
- tert-butyl: CC(=O)Oc1cccc(C(=O)OCC(C)(C)C)c1; CC(=O)Oc1c[c]ccc1 + CC(C)(C)CO[C]=O; 450
- methoxycarbonyl: COC(=O)COC(=O)c1cccc(OC(C)=O)c1; COC(=O)CO[C]=O + CC(=O)Oc1c[c]ccc1; 456
- amino: CC(=O)Oc1cccc(C(=O)OCN)c1; CC(=O)Oc1c[c]ccc1 + NCO[C]=O; 451
- ethynyl: C#CCOC(=O)c1cccc(OC(C)=O)c1; C#CCO[C]=O + CC(=O)Oc1c[c]ccc1; 453